**Isomers, calculated (isolated molecules, 298.15 K)**

C15H18 (±3 kJ/mol):

{"isomer": "C#CC[C@H]1CC[C@@H](c2ccc(C)cc2)C1", "delta_h_relative_to_the_lowest_isomer_listed_kj_per_mol": 0.0}
{"isomer": "C=C(C)/C=C/[C@H]1C[C@H]1Cc1ccccc1", "delta_h_relative_to_the_lowest_isomer_listed_kj_per_mol": 16.7}
{"isomer": "C=C(/C=C/Cc1ccccc1)C1CCC1", "delta_h_relative_to_the_lowest_isomer_listed_kj_per_mol": 20.5}

C4H5NO2 (±1.4 kJ/mol):

{"isomer": "CC(=C=O)C(N)=O", "delta_h_relative_to_the_lowest_isomer_listed_kj_per_mol": 0.0}
{"isomer": "C=CC(=O)C(N)=O", "delta_h_relative_to_the_lowest_isomer_listed_kj_per_mol": 1.1}
{"isomer": "CC(=O)OCC#N", "delta_h_relative_to_the_lowest_isomer_listed_kj_per_mol": 1.6}
{"isomer": "O=CC1=NCCO1", "delta_h_relative_to_the_lowest_isomer_listed_kj_per_mol": 77.2}
{"isomer": "C#CCNC(=O)O", "delta_h_relative_to_the_lowest_isomer_listed_kj_per_mol": 79.3}
{"isomer": "N#CC[C@H]1O[C@H]1O", "delta_h_relative_to_the_lowest_isomer_listed_kj_per_mol": 120.9}

C16H20FNO2S (±1.3 kJ/mol):

{"isomer": "O=C(c1cccc(F)c1)N1CCCC[C@H]2OCSC[C@@H]2C1", "delta_h_relative_to_the_lowest_isomer_listed_kj_per_mol": 0.0}
{"isomer": "O=C(c1cccc(F)c1)N1CCCC[C@H]2OCSC[C@H]2C1", "delta_h_relative_to_the_lowest_isomer_listed_kj_per_mol": 10.6}